Reaction thermochemistry, calculated (isolated molecules, 298.15 K, from a machine-learned potential, ±3 kJ/mol)

reaction,type,reaction enthalpy (kJ/mol),ΔG (kJ/mol),log10 K
ON=CC1NCCS1 + C → C=NO + CC1NCCS1,exchange of groups with methane,18,11,-2.0
ON=CC1NCCS1 + ClCl → ON=CC1NCC(Cl)S1 + Cl,chlorination of a saturated carbon,-127,-124,21.7
ON=CC1NCCS1 + OO → O=S1CCNC1C=NO + O,oxidation of the sulfur atom with hydrogen peroxide,-214,-208,36.5
ON=CC1NCCS1 + ClCl → ON=CC1NC(Cl)CS1 + Cl,chlorination of a saturated carbon,-124,-121,21.2
ON=CC1NCCS1 + [H][H] → ONCC1NCCS1,hydrogenation of the C=N bond,-70,-33,5.7